Electron affinities of radicals, computed (gas phase, 298.15 K, ±2 kJ/mol)

{"radical": "CCCC#CC[O]", "anion": "CCCC#CC[O-]", "electron_affinity_kj_per_mol": 196}
{"radical": "CSC1C[CH]C(=O)C(C2CC2)C1", "anion": "CSC1C[CH-]C(=O)C(C2CC2)C1", "electron_affinity_kj_per_mol": 182}
{"radical": "CSC1CCC(=O)[C](C2CC2)C1", "anion": "CSC1CCC(=O)[C-](C2CC2)C1", "electron_affinity_kj_per_mol": 162}